Electron affinities of radicals, calculated (isolated molecules, 298.15 K, machine-learned potential, ±0.02 eV)

radical	anion	electron affinity (eV)
C#CC1C[C](NC(C)=O)C(=O)O1	C#CC1C[C-](NC(C)=O)C(=O)O1	1.984
C#CC1CC(NC([CH2])=O)C(=O)O1	C#CC1CC(NC([CH2-])=O)C(=O)O1	2.005
C#CC1CC([N]C(C)=O)C(=O)O1	C#CC1CC([N-]C(C)=O)C(=O)O1	3.270
[C]#CC1CC(NC(C)=O)C(=O)O1	[C-]#CC1CC(NC(C)=O)C(=O)O1	3.710